Bonds broken and formed (computed, gas phase, 298.15 K, bond dissociation enthalpies in kcal/mol, ±0.6 kcal/mol)

COc1ccc(Cc2ccccc2)cc1 + CCl (chloromethane) → CCc1ccccc1 (ethylbenzene) + COc1ccc(Cl)cc1; broken C-C in COc1ccc(Cc2ccccc2)cc1 91.3, C-Cl in CCl (chloromethane) 83.6; formed C-C in CCc1ccccc1 (ethylbenzene) 77.5, C-Cl in COc1ccc(Cl)cc1 97.5; ΔH 174.9 - 175.0 = -0.1 kcal/mol

COc1ccc(Cl)cc1 + CCl (chloromethane) → C (methane) + COc1ccc(Cl)c(Cl)c1; broken H-C in COc1ccc(Cl)cc1 114.2, C-Cl in CCl (chloromethane) 83.6; formed H-C in C (methane) 104.7, C-Cl in COc1ccc(Cl)c(Cl)c1 96.4; ΔH 197.8 - 201.1 = -3.3 kcal/mol

COc1ccc(N)cc1 + ClCl (chlorine) → COc1ccc(Cl)cc1 + NCl; broken C-N in COc1ccc(N)cc1 103.2, Cl-Cl in ClCl (chlorine) 57.8; formed C-Cl in COc1ccc(Cl)cc1 97.5, N-Cl in NCl 61.3; ΔH 161.0 - 158.8 = 2.2 kcal/mol

COc1ccc(O[N+](=O)[O-])cc1 + Cl (hydrogen chloride) → O=[N+]([O-])Oc1ccc(Cl)cc1 + CO (methanol); broken C-O in COc1ccc(O[N+](=O)[O-])cc1 102.6, Cl-H in Cl (hydrogen chloride) 103.0; formed C-Cl in O=[N+]([O-])Oc1ccc(Cl)cc1 96.7, O-H in CO (methanol) 104.7; ΔH 205.6 - 201.4 = 4.2 kcal/mol

COc1ccc(P(=O)(OC)OC)cc1 + O (water) → COP(=O)(O)OC + COc1ccccc1 (anisole); broken P-C in COc1ccc(P(=O)(OC)OC)cc1 105.6, O-H in O (water) 118.6; formed P-O in COP(=O)(O)OC 123.7, C-H in COc1ccccc1 (anisole) 113.7; ΔH 224.2 - 237.4 = -13.2 kcal/mol